## Calculated conformers (isolated molecules, atoms numbered as in the SMILES, hydrogens last, ±0.004 eV)

### CC[C@](N)(O)CC(F)F

conformer	shape	relative energy (eV)
1	C1-C2-C3-N4 177°; C2-C3-N4-H15 -56°; C2-C3-O5-H17 61°; C2-C3-C6-C7 169°; C3-C6-C7-F8 -178°	0.000
2	C1-C2-C3-N4 60°; C2-C3-N4-H15 52°; C2-C3-O5-H17 -171°; C2-C3-C6-C7 -175°; C3-C6-C7-F8 -62°	0.004
3	C1-C2-C3-N4 176°; C2-C3-N4-H15 172°; C2-C3-O5-H17 78°; C2-C3-C6-C7 -50°; C3-C6-C7-F8 -60°	0.021
4	C1-C2-C3-N4 66°; C2-C3-N4-H15 -51°; C2-C3-O5-H17 57°; C2-C3-C6-C7 -62°; C3-C6-C7-F8 -166°	0.024
5	C1-C2-C3-N4 59°; C2-C3-N4-H15 -66°; C2-C3-O5-H17 -172°; C2-C3-C6-C7 -179°; C3-C6-C7-F8 67°	0.037

### CC(=O)NCC(=O)/C=C(/O)B(O)O

conformer	shape	relative energy (eV)
1	C1-C2-N4-C5 -178°; C2-N4-C5-C6 177°; N4-C5-C6-O7 0°; C5-C6-C8-C9 180°; C8-C9-O10-H21 180°; hydrogen bond O10-H···O12 2.02 Å; hydrogen bond O13-H···O7 1.65 Å	0.000
2	C1-C2-N4-C5 177°; C2-N4-C5-C6 69°; N4-C5-C6-O7 -159°; C5-C6-C8-C9 180°; C8-C9-O10-H21 -179°; hydrogen bond O10-H···O13 2.01 Å; hydrogen bond O12-H···O7 1.64 Å	0.144
3	C1-C2-N4-C5 177°; C2-N4-C5-C6 -53°; N4-C5-C6-O7 139°; C5-C6-C8-C9 146°; C8-C9-O10-H21 -174°; hydrogen bond O10-H···O13 2.23 Å; hydrogen bond O12-H···O3 1.87 Å	0.318

### CC(=O)c1cccc2ccc(C(N)=O)cc12

conformer	shape	relative energy (eV)
1	C1-C2-C4-C5 -21°; C10-C11-C12-N13 -164°; C11-C12-N13-H25 173°	0.000
2	C1-C2-C4-C5 27°; C10-C11-C12-N13 22°; C11-C12-N13-H25 23°	0.104
3	C1-C2-C4-C5 -137°; C10-C11-C12-N13 -18°; C11-C12-N13-H25 -171°	0.126
4	C1-C2-C4-C5 -136°; C10-C11-C12-N13 161°; C11-C12-N13-H25 -172°	0.143

### O=C(COc1ccccc1)/N=C/c1ccccc1

conformer	shape	relative energy (eV)
1	O1-C2-C3-O4 -150°; C2-C3-O4-C5 61°; C3-O4-C5-C6 -165°; O1-C2-N11-C12 75°; N11-C12-C13-C14 5°	0.000
2	O1-C2-C3-O4 151°; C2-C3-O4-C5 -62°; C3-O4-C5-C6 -12°; O1-C2-N11-C12 -69°; N11-C12-C13-C14 1°	0.000
3	O1-C2-C3-O4 -8°; C2-C3-O4-C5 -74°; C3-O4-C5-C6 0°; O1-C2-N11-C12 39°; N11-C12-C13-C14 -179°	0.059
4	O1-C2-C3-O4 4°; C2-C3-O4-C5 -78°; C3-O4-C5-C6 5°; O1-C2-N11-C12 -39°; N11-C12-C13-C14 -1°	0.063